**Calculated proton affinities (gas phase, 298.15 K, machine-learned potential, ±0.02 eV)**

**C#CC1CCC(C(C)=O)C(NC(C)=O)C1**

| ion formed | atom | proton affinity (eV) |
| --- | --- | --- |
| C#CC1CCC(C(C)=O)C(NC(C)=[OH+])C1 | O | 9.660 |

**ON=C(Cc1ccco1)c1cccs1**

| ion formed | atom | proton affinity (eV) |
| --- | --- | --- |
| O[NH+]=C(Cc1ccco1)c1cccs1 | N | 9.453 |
| [OH2+]N=C(Cc1ccco1)c1cccs1 | O | 8.481 |

**NC1CCCC(C(F)(F)F)N1**

| ion formed | atom | proton affinity (eV) |
| --- | --- | --- |
| NC1CCCC(C(F)(F)F)[NH2+]1 | N | 9.620 |
| [NH3+]C1CCCC(C(F)(F)F)N1 | N | 9.534 |

**C#Cc1cccc(C(=O)CC(=O)OC)c1**

| ion formed | atom | proton affinity (eV) |
| --- | --- | --- |
| C#Cc1cccc(C(=[OH+])CC(=O)OC)c1 | O | 9.322 |

**CC1NC(=O)C1Cl**

| ion formed | atom | proton affinity (eV) |
| --- | --- | --- |
| CC1NC(=[OH+])C1Cl | O | 8.785 |

**C=CC1CCC(C#N)CC1C(C)C**

| ion formed | atom | proton affinity (eV) |
| --- | --- | --- |
| C=CC1CCC(C#[NH+])CC1C(C)C | N | 8.494 |

**CS(=O)(=O)CC(N)(C#N)c1ccc(N)cc1**

| ion formed | atom | proton affinity (eV) |
| --- | --- | --- |
| CS(=O)(=O)CC([NH3+])(C#N)c1ccc(N)cc1 | N | 9.383 |
| CS(=O)(=O)CC(N)(C#N)c1ccc([NH3+])cc1 | N | 8.954 |
| CS(=O)(=O)CC(N)(C#[NH+])c1ccc(N)cc1 | N | 8.639 |
| CS(=O)(=[OH+])CC(N)(C#N)c1ccc(N)cc1 | O | 8.631 |

**O=CCCC(=O)CO**

| ion formed | atom | proton affinity (eV) |
| --- | --- | --- |
| O=CCCC(=[OH+])CO | O | 8.899 |

**CSc1cc(OC(C)=O)cc(Br)n1**

| ion formed | atom | proton affinity (eV) |
| --- | --- | --- |
| CSc1cc(OC(C)=O)cc(Br)[nH+]1 | N | 9.586 |
| C[SH+]c1cc(OC(C)=O)cc(Br)n1 | S | 8.568 |
| CSc1cc(OC(C)=[OH+])cc(Br)n1 | O | 8.376 |

**N#Cc1ccc(CC(Cl)N=O)cc1**

| ion formed | atom | proton affinity (eV) |
| --- | --- | --- |
| [NH+]#Cc1ccc(CC(Cl)N=O)cc1 | N | 8.448 |

**C=Cc1cc(-c2ccccc2)no1**

| ion formed | atom | proton affinity (eV) |
| --- | --- | --- |
| C=Cc1cc(-c2ccccc2)[nH+]o1 | N | 9.342 |